# Conformers (computed, isolated molecules, atoms numbered as in the SMILES, hydrogens last, ±0.1 kcal/mol)

## CC(=O)C/N=C/C=C/N(C)C

conformer: shape | relative energy (kcal/mol)
1: C1-C2-C4-N5 -29°; C2-C4-N5-C6 -124°; N5-C6-C7-C8 -179°; C7-C8-N9-C10 9° | 0.00
2: C1-C2-C4-N5 -27°; C2-C4-N5-C6 -127°; N5-C6-C7-C8 -180°; C7-C8-N9-C10 -8° | 0.00
3: C1-C2-C4-N5 -17°; C2-C4-N5-C6 123°; N5-C6-C7-C8 180°; C7-C8-N9-C10 155° | 0.35

## CC(=O)C/N=C\C=C/N(C)C

1: C1-C2-C4-N5 14°; C2-C4-N5-C6 -177°; N5-C6-C7-C8 176°; C7-C8-N9-C10 161° | 0.00
2: C1-C2-C4-N5 -60°; C2-C4-N5-C6 -86°; N5-C6-C7-C8 -173°; C7-C8-N9-C10 -160° | 0.40
3: C1-C2-C4-N5 33°; C2-C4-N5-C6 73°; N5-C6-C7-C8 -178°; C7-C8-N9-C10 -161° | 0.65
4: C1-C2-C4-N5 36°; C2-C4-N5-C6 74°; N5-C6-C7-C8 -179°; C7-C8-N9-C10 -160° | 0.68
5: C1-C2-C4-N5 -49°; C2-C4-N5-C6 -76°; N5-C6-C7-C8 179°; C7-C8-N9-C10 1° | 0.81

## C=C[C@H]1CCC=C[C@H]1C(C)(C)C

1: C1-C2-C3-C4 105°; C7-C8-C9-C10 174° | 0.00
2: C1-C2-C3-C4 -4°; C7-C8-C9-C10 76° | 3.29
3: C1-C2-C3-C4 11°; C7-C8-C9-C10 171° | 3.82
4: C1-C2-C3-C4 -84°; C7-C8-C9-C10 -70° | 3.86

## COC(=O)C(=C=O)COc1ccccc1

1: C1-O2-C3-O4 0°; O2-C3-C5-C6 0°; C3-C5-C8-O9 121°; C5-C8-O9-C10 -71°; C8-O9-C10-C11 173° | 0.00
2: C1-O2-C3-O4 -1°; O2-C3-C5-C6 0°; C3-C5-C8-O9 121°; C5-C8-O9-C10 -69°; C8-O9-C10-C11 170° | 0.01
3: C1-O2-C3-O4 0°; O2-C3-C5-C6 2°; C3-C5-C8-O9 82°; C5-C8-O9-C10 72°; C8-O9-C10-C11 -165° | 0.75
4: C1-O2-C3-O4 0°; O2-C3-C5-C6 -1°; C3-C5-C8-O9 -90°; C5-C8-O9-C10 177°; C8-O9-C10-C11 179° | 0.86
5: C1-O2-C3-O4 0°; O2-C3-C5-C6 0°; C3-C5-C8-O9 -180°; C5-C8-O9-C10 180°; C8-O9-C10-C11 0° | 1.04

## O=C(NC[N+](=O)[O-])c1cccc(C(F)(F)F)c1

1: O1-C2-N3-C4 9°; C2-N3-C4-N5 76°; N3-C4-N5-O6 -171°; O1-C2-C8-C9 -21°; C11-C12-C13-F14 -30° | 0.00
2: O1-C2-N3-C4 -9°; C2-N3-C4-N5 -76°; N3-C4-N5-O6 172°; O1-C2-C8-C9 21°; C11-C12-C13-F14 -26° | 0.05
3: O1-C2-N3-C4 -9°; C2-N3-C4-N5 -77°; N3-C4-N5-O6 -10°; O1-C2-C8-C9 -159°; C11-C12-C13-F14 -150° | 0.49
4: O1-C2-N3-C4 -14°; C2-N3-C4-N5 -85°; N3-C4-N5-O6 -5°; O1-C2-C8-C9 -28°; C11-C12-C13-F14 -94° | 0.65
5: O1-C2-N3-C4 -15°; C2-N3-C4-N5 -87°; N3-C4-N5-O6 175°; O1-C2-C8-C9 148°; C11-C12-C13-F14 -93° | 0.84

## N[C@H](CC=O)C(=O)O

1: H9-N1-C2-C3 -77°; N1-C2-C3-C4 67°; C2-C3-C4-O5 1°; N1-C2-C6-O7 161°; C2-C6-O8-H15 5°; hydrogen bond O8-H···N1 1.93 Å | 0.00
2: H9-N1-C2-C3 42°; N1-C2-C3-C4 -61°; C2-C3-C4-O5 8°; N1-C2-C6-O7 162°; C2-C6-O8-H15 6°; hydrogen bond N1-H···O5 2.24 Å; hydrogen bond O8-H···N1 1.94 Å | 0.01
3: H9-N1-C2-C3 -162°; N1-C2-C3-C4 67°; C2-C3-C4-O5 -5°; N1-C2-C6-O7 -165°; C2-C6-O8-H15 -2°; hydrogen bond O8-H···N1 1.93 Å | 0.88
4: H9-N1-C2-C3 -83°; N1-C2-C3-C4 66°; C2-C3-C4-O5 5°; N1-C2-C6-O7 -15°; C2-C6-O8-H15 177° | 0.91